**Enthalpies of isomers of C8H11NO2 (computed, isolated molecules, 298.15 K, machine-learned potential, ±0.5 kcal/mol)**

isomer: ΔH relative to the lowest isomer listed (kcal/mol)
- CC(=O)CC(C#N)CC(C)=O: 0.0
- CC(=O)OC[C@H](C#N)C1CC1: 14.3
- C#C[C@H]1CCC[C@H](C(N)=O)O1: 26.8
- COC(=O)/N=C/C=C/C1CC1: 31.7
- CO/C(C)=N/Cc1ccco1: 24.7